Computed loss of water by substituent (gas phase, 298.15 K, machine-learned potential, ±0.8 kcal/mol)

| substituent | molecule | product | reaction enthalpy (kcal/mol) |
| --- | --- | --- | --- |
| 4-fluorophenyl | COC(O)(CCC(=O)O)c1ccc(F)cc1 | COC(=CCC(=O)O)c1ccc(F)cc1 + O | 17.6 |
| silyl | COC(O)([SiH3])CCC(=O)O | COC([SiH3])=CCC(=O)O + O | 12.4 |
| methylthio | COC(O)(CCC(=O)O)SC | COC(=CCC(=O)O)SC + O | 17.6 |
| 4-methoxyphenyl | COc1ccc(C(O)(CCC(=O)O)OC)cc1 | COC(=CCC(=O)O)c1ccc(OC)cc1 + O | 15.4 |
| H | COC(O)CCC(=O)O | COC=CCC(=O)O + O | 17.7 |
| ethynyl | C#CC(O)(CCC(=O)O)OC | C#CC(=CCC(=O)O)OC + O | 11.9 |